Computed deprotonation enthalpies (isolated molecules, 298.15 K, ±0.5 kcal/mol)

C=Cc1cc(C(N)=O)on1:

ion formed	atom	deprotonation enthalpy (kcal/mol)
C=Cc1cc(C([NH-])=O)on1	N	349.4

CC(=O)Nc1cccc(NC(=O)CCN)c1:

ion formed	atom	deprotonation enthalpy (kcal/mol)
CC(=O)[N-]c1cccc(NC(=O)CCN)c1	N	342.2
CC(=O)Nc1cccc([N-]C(=O)CCN)c1	N	343.7
CC(=O)Nc1cccc(NC(=O)[CH-]CN)c1	C	360.9
[CH2-]C(=O)Nc1cccc(NC(=O)CCN)c1	C	365.2

CC(C)(C)c1ncccc1CCO:

ion formed	atom	deprotonation enthalpy (kcal/mol)
CC(C)(C)c1ncccc1CC[O-]	O	366.5

CSN1CCN(CN)CC1:

ion formed	atom	deprotonation enthalpy (kcal/mol)
CSN1CCN(C[NH-])CC1	N	387.7

c1ccc(C2CCCCN2)cc1:

ion formed	atom	deprotonation enthalpy (kcal/mol)
c1ccc(C2CCCC[N-]2)cc1	N	383.3

O=P(O)(O)Oc1cccc(CCO)c1:

ion formed	atom	deprotonation enthalpy (kcal/mol)
O=P([O-])(O)Oc1cccc(CCO)c1	O	319.5

CC(=O)Oc1ccc2nc(CO)[nH]c2c1:

ion formed	atom	deprotonation enthalpy (kcal/mol)
CC(=O)Oc1ccc2nc(CO)[n-]c2c1	N	329.3
CC(=O)Oc1ccc2nc(C[O-])[nH]c2c1	O	351.9
[CH2-]C(=O)Oc1ccc2nc(CO)[nH]c2c1	C	358.2

C=CC(O)CC#N:

ion formed	atom	deprotonation enthalpy (kcal/mol)
C=CC([O-])CC#N	O	356.9
C=CC(O)[CH-]C#N	C	361.2

COc1ccc(C=CN)cc1:

ion formed	atom	deprotonation enthalpy (kcal/mol)
COc1ccc(C=C[NH-])cc1	N	361.8